Computed electron affinities of radicals (gas phase, 298.15 K, from a machine-learned potential, ±0.6 kcal/mol)

| radical | anion | electron affinity (kcal/mol) |
| --- | --- | --- |
| CN(C)[C](N)C(=O)OCCc1ccccc1 | CN(C)[C-](N)C(=O)OCCc1ccccc1 | 23.6 |
| CN(C)[C](N)C(=O)OCO | CN(C)[C-](N)C(=O)OCO | 28.5 |
| CN(C)[C](N)C(=O)OCCl | CN(C)[C-](N)C(=O)OCCl | 31.0 |
| CN(C)[C](N)C(=O)OCS(C)(=O)=O | CN(C)[C-](N)C(=O)OCS(C)(=O)=O | 37.5 |
| CN(C)C([NH])C(=O)OCCc1ccccc1 | CN(C)C([NH-])C(=O)OCCc1ccccc1 | 38.0 |
| CN(C)C([NH])C(=O)OCO | CN(C)C([NH-])C(=O)OCO | 40.2 |
| CN(C)C([NH])C(=O)OCCl | CN(C)C([NH-])C(=O)OCCl | 41.7 |
| CN(C)C([NH])C(=O)OCS(C)(=O)=O | CN(C)C([NH-])C(=O)OCS(C)(=O)=O | 45.6 |
| CN(C)C(N)C(=O)O[CH]S(C)(=O)=O | CN(C)C(N)C(=O)O[CH-]S(C)(=O)=O | 53.1 |
| [CH2]S(=O)(=O)COC(=O)C(N)N(C)C | [CH2-]S(=O)(=O)COC(=O)C(N)N(C)C | 62.0 |